Conformers, computed (isolated molecules, atoms numbered as in the SMILES, hydrogens last, machine-learned potential, ±0.1 kcal/mol)

CC#C[C@H]1C[N@@]1S(C)(=O)=O

| conformer | shape | ΔE (kcal/mol) |
| --- | --- | --- |
| 1 | C5-N6-S7-C8 -107° | 0.00 |
| 2 | C5-N6-S7-C8 -107° | 0.01 |
| 3 | C5-N6-S7-C8 146° | 0.28 |
| 4 | C5-N6-S7-C8 24° | 3.21 |

19
CC#C[C@H]1C[N@@]1S(C)(=O)=O conformer 1, 0.00 kcal/mol
C 3.15 1.27 1.37
C 1.70 1.15 1.24
C 0.51 1.01 1.11
C -0.91 0.84 0.97
C -1.59 1.17 -0.32
N -1.48 -0.23 0.11
S -0.42 -1.22 -0.73
C -1.61 -2.19 -1.61
O 0.23 -2.05 0.23
O 0.34 -0.49 -1.69
H 3.48 2.26 1.07
H 3.46 1.10 2.40
H 3.63 0.53 0.74
H -1.48 0.94 1.88
H -2.59 1.56 -0.31
H -0.94 1.47 -1.13
H -2.23 -2.71 -0.89
H -1.04 -2.88 -2.22
H -2.20 -1.53 -2.23

19
CC#C[C@H]1C[N@@]1S(C)(=O)=O conformer 2, 0.01 kcal/mol
C -2.63 0.84 -2.40
C -1.33 0.34 -1.96
C -0.28 -0.07 -1.56
C 0.98 -0.59 -1.08
C 1.93 0.31 -0.37
N 1.24 -0.75 0.37
S 0.05 -0.30 1.46
C 0.93 -0.62 2.95
O -1.01 -1.24 1.33
O -0.21 1.11 1.39
H -2.98 1.62 -1.73
H -3.37 0.04 -2.40
H -2.56 1.25 -3.41
H 1.39 -1.41 -1.64
H 1.59 1.32 -0.19
H 3.00 0.16 -0.48
H 1.82 0.00 2.97
H 1.18 -1.67 2.99
H 0.26 -0.34 3.76

19
CC#C[C@H]1C[N@@]1S(C)(=O)=O conformer 3, 0.28 kcal/mol
C 1.43 2.48 1.63
C 1.27 1.40 0.66
C 1.13 0.48 -0.11
C 0.99 -0.56 -1.09
C 1.05 -2.00 -0.71
N -0.22 -1.42 -1.20
S -1.44 -1.32 -0.06
C -2.22 0.16 -0.58
O -0.91 -1.14 1.26
O -2.29 -2.43 -0.32
H 2.10 3.24 1.25
H 1.83 2.09 2.56
H 0.47 2.95 1.84
H 1.35 -0.30 -2.08
H 1.50 -2.71 -1.38
H 1.10 -2.20 0.35
H -3.08 0.29 0.07
H -2.53 0.04 -1.62
H -1.52 0.98 -0.47

19
CC#C[C@H]1C[N@@]1S(C)(=O)=O conformer 4, 3.21 kcal/mol
C -1.78 0.67 2.65
C -1.39 -0.04 1.44
C -1.05 -0.63 0.45
C -0.66 -1.39 -0.71
C -0.46 -0.72 -2.03
N 0.67 -1.30 -1.32
S 1.95 -0.43 -0.73
C 1.44 1.24 -0.47
O 2.90 -0.40 -1.79
O 2.26 -1.01 0.53
H -1.44 1.70 2.62
H -1.36 0.19 3.53
H -2.87 0.68 2.76
H -1.03 -2.41 -0.72
H -0.56 0.36 -2.04
H -0.73 -1.23 -2.95
H 1.20 1.70 -1.42
H 2.31 1.73 -0.03
H 0.60 1.27 0.22

CC#C[C@H]1CN1c1cccs1

| conformer | shape | ΔE (kcal/mol) |
| --- | --- | --- |
| 1 | C5-N6-C7-C8 -35° | 0.00 |
| 2 | C5-N6-C7-C8 39° | 0.34 |
| 3 | C5-N6-C7-C8 145° | 0.37 |
| 4 | C5-N6-C7-C8 -115° | 0.45 |

CC#CN1C[C@H]1C(C)=O

| conformer | shape | ΔE (kcal/mol) |
| --- | --- | --- |
| 1 | C5-C6-C7-C8 54° | 0.00 |
| 2 | C5-C6-C7-C8 -171° | 2.15 |
| 3 | C5-C6-C7-C8 14° | 2.86 |

18
CC#CN1C[C@H]1C(C)=O conformer 1, 0.00 kcal/mol
C 0.81 3.16 -2.09
C 0.68 1.95 -1.28
C 0.58 0.96 -0.60
N 0.48 -0.12 0.22
C 0.69 -1.43 -0.40
C -0.68 -1.00 -0.02
C -1.36 -1.58 1.17
C -0.65 -1.52 2.49
O -2.46 -2.08 1.04
H -0.17 3.63 -2.23
H 1.21 2.93 -3.08
H 1.46 3.88 -1.61
H 0.93 -1.44 -1.46
H 1.22 -2.14 0.22
H -1.35 -0.72 -0.83
H -0.59 -0.48 2.82
H 0.38 -1.87 2.40
H -1.19 -2.12 3.22

18
CC#CN1C[C@H]1C(C)=O conformer 2, 2.15 kcal/mol
C 2.94 0.69 -1.55
C 1.68 -0.00 -1.27
C 0.66 -0.58 -1.01
N -0.52 -1.25 -0.84
C -0.65 -2.10 0.35
C -1.41 -0.83 0.28
C -0.96 0.31 1.15
C -1.88 1.50 1.20
O 0.09 0.27 1.74
H 3.05 0.87 -2.62
H 3.79 0.10 -1.21
H 2.97 1.65 -1.03
H -1.17 -3.03 0.17
H 0.19 -2.11 1.03
H -2.45 -0.84 -0.00
H -1.97 1.92 0.20
H -1.49 2.24 1.89
H -2.88 1.19 1.51

18
CC#CN1C[C@H]1C(C)=O conformer 3, 2.86 kcal/mol
C -3.06 0.62 -0.78
C -1.81 -0.12 -0.70
C -0.77 -0.74 -0.62
N 0.33 -1.53 -0.57
C 1.61 -0.99 -1.02
C 1.40 -1.27 0.43
C 1.28 -0.18 1.44
C 1.08 1.25 1.00
O 1.40 -0.47 2.61
H -2.93 1.66 -0.47
H -3.82 0.17 -0.13
H -3.45 0.62 -1.80
H 2.21 -1.67 -1.60
H 1.63 0.05 -1.33
H 1.79 -2.19 0.85
H 0.83 1.85 1.87
H 2.00 1.62 0.55
H 0.28 1.32 0.26

CC#CN1C[C@H]1C1CCC1

| conformer | shape | ΔE (kcal/mol) |
| --- | --- | --- |
| 1 | C5-C6-C7-C8 31° | 0.00 |
| 2 | C5-C6-C7-C8 -99° | 0.80 |
| 3 | C5-C6-C7-C8 144° | 0.99 |
| 4 | C5-C6-C7-C8 -102° | 1.33 |
| 5 | C5-C6-C7-C8 159° | 1.41 |

CC#CN1C[C@H]1Oc1ccccc1

| conformer | shape | ΔE (kcal/mol) |
| --- | --- | --- |
| 1 | C5-C6-O7-C8 154°; C6-O7-C8-C9 168° | 0.00 |
| 2 | C5-C6-O7-C8 154°; C6-O7-C8-C9 -13° | 0.00 |
| 3 | C5-C6-O7-C8 154°; C6-O7-C8-C9 -12° | 0.00 |
| 4 | C5-C6-O7-C8 156°; C6-O7-C8-C9 -15° | 1.55 |

CC#CN1C[C@H]1[S@](C)=O

| conformer | shape | ΔE (kcal/mol) |
| --- | --- | --- |
| 1 | C5-C6-S7-C8 126° | 0.00 |
| 2 | C5-C6-S7-C8 138° | 2.31 |
| 3 | C5-C6-S7-C8 -91° | 2.78 |

18
CC#CN1C[C@H]1[S@](C)=O conformer 1, 0.00 kcal/mol
C 0.12 -1.13 -3.49
C 0.01 -0.44 -2.21
C -0.10 0.13 -1.15
N -0.29 0.77 0.04
C 0.65 1.86 0.37
C 0.76 0.54 1.04
S 0.21 0.42 2.76
C -0.92 -0.94 2.47
O -0.61 1.62 3.03
H 1.03 -1.70 -3.55
H -0.72 -1.80 -3.63
H 0.11 -0.41 -4.31
H 0.19 2.66 0.93
H 1.40 2.11 -0.37
H 1.57 -0.12 0.78
H -1.65 -0.61 1.74
H -0.36 -1.80 2.12
H -1.39 -1.16 3.43

18
CC#CN1C[C@H]1[S@](C)=O conformer 2, 2.31 kcal/mol
C 1.07 -0.66 2.85
C 0.61 -0.91 1.49
C 0.17 -1.05 0.37
N -0.24 -1.33 -0.90
C -1.67 -1.22 -1.21
C -0.71 -0.26 -1.79
S -0.90 1.46 -1.30
C 0.85 1.80 -1.06
O -1.55 1.49 0.03
H 1.08 0.41 3.07
H 0.42 -1.15 3.57
H 2.08 -1.04 3.00
H -2.06 -2.02 -1.82
H -2.30 -0.83 -0.42
H -0.37 -0.35 -2.82
H 1.36 1.65 -2.01
H 0.92 2.85 -0.76
H 1.24 1.15 -0.29

18
CC#CN1C[C@H]1[S@](C)=O conformer 3, 2.78 kcal/mol
C 0.65 -3.45 -1.08
C 0.96 -2.07 -0.71
C 1.20 -0.94 -0.38
N 1.55 0.32 0.02
C 1.00 1.44 -0.76
C 0.52 1.16 0.62
S -1.14 0.50 0.79
C -1.90 2.13 0.95
O -1.22 -0.13 2.13
H -0.35 -3.72 -0.73
H 0.68 -3.58 -2.16
H 1.36 -4.14 -0.63
H 1.69 2.26 -0.93
H 0.34 1.18 -1.57
H 0.85 1.75 1.47
H -1.78 2.68 0.02
H -2.95 1.95 1.15
H -1.44 2.65 1.79